Distorted molecules: calculated positions (Å) and forces (eV/Å, ±0.009); atoms in the order of the SMILES, hydrogens last

FC(F)c1ccc(C2CC2)cc1:

Energy above the relaxed shape: 6.019 eV

atom  x (Å)   y (Å)   z (Å)   Fx (eV/Å)  Fy (eV/Å)  Fz (eV/Å)
F1    2.650   2.276   2.325   0.039      1.186      0.038
C2    3.050   1.697   1.195   -0.814     -5.952     -0.048
F3    3.491   2.445   0.247   1.639      3.031      -1.052
C4    1.935   0.892   0.551   -3.838     -0.207     1.087
C5    1.680   0.713   -0.848  4.683      2.369      1.150
C6    0.589   0.227   -1.375  -2.727     -1.675     -0.276
C7    -0.450  -0.261  -0.449  -2.286     -2.466     -18.930
C8    -1.626  -0.855  -1.165  -0.169     -1.496     7.379
C9    -2.407  -2.106  -0.403  4.130      -1.710     -0.105
C10   -2.986  -0.952  -0.612  -5.106     10.684     3.453
C11   -0.285  -0.019  0.680   -2.418     0.733      19.198
C12   0.804   0.527   1.299   2.839      1.753      3.411
H13   3.788   0.893   1.464   0.181      1.282      0.094
H14   2.470   1.129   -1.470  -0.192     -0.206     -0.322
H15   0.492   0.225   -2.460  -0.283     -0.284     0.355
H16   -1.724  -0.956  -2.107  0.690      -0.554     -6.620
H17   -2.013  -2.445  0.469   1.140      -0.184     2.658
H18   -2.647  -2.874  -0.954  -1.137     -3.908     -3.274
H19   -3.880  -0.700  -1.265  1.260      -0.716     0.859
H20   -3.034  -0.197  0.483   -0.284     -2.113     -3.219
H21   -1.183  -0.364  1.597   2.337      0.935      -2.939
H22   0.742   0.729   2.477   0.316      -0.500     -2.899

Bond to hydrogen, length, relaxed length, force on H away from its neighbour:
C2–H13 1.124 1.089 -0.776
C5–H14 1.088 1.079 -0.034
C6–H15 1.089 1.082 -0.328
C8–H16 0.952 1.081 6.535
C9–H17 1.015 1.081 2.787
C9–H18 0.975 1.079 5.207
C10–H19 1.135 1.079 -1.645
C10–H20 1.331 1.080 -3.837
C11–H21 1.329 1.082 -3.850
C12–H22 1.197 1.080 -2.954

C=C[C@@H](O/C=C\C(C)(C)C)[S@@](C)=O:

Energy above the relaxed shape: 0.989 eV

atom  x (Å)   y (Å)   z (Å)   Fx (eV/Å)  Fy (eV/Å)  Fz (eV/Å)
C1    -3.022  0.973   -0.236  -0.029     0.015      -0.028
C2    -2.679  1.237   1.023   -0.008     0.010      0.033
C3    -1.425  0.763   1.660   -0.005     0.009      -0.003
O4    -0.637  0.034   0.762   0.019      -0.027     -0.006
C5    0.373   -0.704  1.332   -0.029     0.033      0.005
C6    1.255   -1.384  0.603   0.033      0.009      0.007
C7    1.318   -1.482  -0.906  0.021      -0.368     0.203
C8    1.407   -0.093  -1.547  -0.093     -0.001     -0.099
C9    2.563   -2.281  -1.288  0.028      0.009      0.006
C10   0.075   -2.206  -1.432  -0.120     -3.234     1.365
S11   -0.451  2.201   2.336   0.016      -0.007     -0.001
C12   -0.211  3.051   0.777   -0.014     -0.006     0.008
O13   -1.415  2.988   3.143   -0.007     0.009      0.008
H14   -2.394  0.370   -0.876  -0.002     -0.005     0.001
H15   -3.947  1.355   -0.643  0.023      -0.014     0.005
H16   -3.302  1.848   1.663   0.006      -0.007     -0.010
H17   -1.645  0.183   2.563   0.002      0.000      0.001
H18   0.394   -0.702  2.415   0.003      -0.008     -0.008
H19   1.986   -1.941  1.175   -0.006     -0.006     -0.014
H20   0.508   0.488   -1.350  0.011      0.006      0.001
H21   1.521   -0.192  -2.628  0.004      0.017      0.017
H22   2.268   0.455   -1.161  -0.015     -0.033     0.005
H23   2.537   -3.277  -0.843  -0.022     0.032      -0.009
H24   3.468   -1.777  -0.944  -0.009     0.002      -0.009
H25   2.626   -2.393  -2.371  0.004      0.000      0.003
H26   -0.832  -1.670  -1.157  -0.042     -0.267     0.143
H27   -0.007  -3.516  -0.897  0.228      4.113      -1.699
H28   0.117   -2.282  -2.520  -0.004     -0.287     0.087
H29   0.326   2.389   0.100   0.007      -0.002     -0.009
H30   0.388   3.930   1.000   0.006      0.012      0.001
H31   -1.177  3.336   0.368   -0.003     -0.002     -0.002

Bond to hydrogen, length, relaxed length, force on H away from its neighbour:
C1–H14 1.081 1.081 0.001
C1–H15 1.080 1.080 -0.027
C2–H16 1.082 1.082 -0.013
C3–H17 1.096 1.096 0.000
C5–H18 1.083 1.083 -0.008
C6–H19 1.082 1.082 -0.008
C8–H20 1.088 1.088 -0.006
C8–H21 1.091 1.091 -0.018
C8–H22 1.091 1.091 -0.027
C9–H23 1.091 1.091 -0.032
C9–H24 1.092 1.092 -0.009
C9–H25 1.091 1.091 -0.003
C10–H26 1.089 1.089 -0.060
C10–H27 1.417 1.090 -4.456
C10–H28 1.091 1.091 -0.067
C12–H29 1.089 1.089 0.010
C12–H30 1.087 1.087 0.013
C12–H31 1.087 1.087 0.003

CC[C@@](O)(C#N)CN(C)C:

Energy above the relaxed shape: 0.417 eV

atom  x (Å)   y (Å)   z (Å)   Fx (eV/Å)  Fy (eV/Å)  Fz (eV/Å)
C1    2.297   -0.215  -2.448  -0.428     1.963      -1.009
C2    0.903   0.196   -1.971  1.237      2.114      0.872
C3    0.678   -0.089  -0.488  -0.694     -0.224     -0.350
O4    0.816   -1.465  -0.288  -0.190     -0.686     0.411
C5    1.673   0.625   0.302   3.455      2.324      2.286
N6    2.514   1.214   0.913   -2.721     -1.860     -1.919
C7    -0.733  0.332   -0.050  -0.129     -0.202     0.146
N8    -1.097  -0.304  1.223   -0.992     -0.024     -1.230
C9    -0.775  0.513   2.361   0.840      0.480      0.373
C10   -2.546  -0.586  1.217   1.624      -2.247     2.611
H11   2.416   -1.236  -2.289  0.382      -1.747     0.115
H12   3.110   0.329   -1.966  -0.205     -0.008     0.246
H13   2.384   0.030   -3.525  -0.051     -0.366     0.512
H14   0.160   -0.304  -2.524  -0.957     -0.662     -0.609
H15   0.758   1.308   -2.094  0.098      -1.002     -0.081
H16   0.291   -1.682  0.512   0.233      0.290      -0.407
H17   -1.402  0.003   -0.839  -0.132     -0.367     0.010
H18   -0.868  1.406   -0.005  0.296      0.507      0.054
H19   -0.973  -0.059  3.257   -0.272     0.053      0.267
H20   -1.306  1.481   2.379   -0.099     -0.254     0.032
H21   0.296   0.739   2.383   -0.188     -0.026     -0.100
H22   -2.793  -1.280  0.467   -0.173     -0.607     -1.280
H23   -2.743  -1.170  2.170   -0.002     0.910      -0.864
H24   -3.169  0.249   1.183   -0.936     1.641      -0.089

Bond to hydrogen, length, relaxed length, force on H away from its neighbour:
C1–H11 1.040 1.087 1.776
C1–H12 1.091 1.089 -0.048
C1–H13 1.108 1.089 -0.583
C2–H14 1.053 1.092 1.310
C2–H15 1.128 1.093 -0.991
O4–H16 0.981 0.972 -0.521
C7–H17 1.086 1.090 0.185
C7–H18 1.083 1.097 0.468
C9–H19 1.081 1.088 0.243
C9–H20 1.104 1.098 -0.175
C9–H21 1.095 1.086 -0.191
C10–H22 1.051 1.088 1.355
C10–H23 1.135 1.088 -1.193
C10–H24 1.042 1.098 1.877